**Computed heats of reaction (isolated molecules, 298.15 K, ±0.03 eV)**

reaction	type	reaction enthalpy (eV)
C=CC(Cl)SC=CS(C)(=O)=O + Br = C=CC(Cl)SCC(Br)S(C)(=O)=O	addition of hydrogen bromide to the C=C bond	-0.581
C=CC(Cl)SC=CS(C)(=O)=O + Cl = C=CC(Cl)SCC(Cl)S(C)(=O)=O	addition of hydrogen chloride to the C=C bond	-0.487
C=CC(Cl)SC=CS(C)(=O)=O + O = C=CC(Cl)SC(O)CS(C)(=O)=O	addition of water to the C=C bond	-0.520
C=CC(Cl)SC=CS(C)(=O)=O + C = C=CC + CS(=O)(=O)C=CSCCl	exchange of groups with methane	0.195
C=CC(Cl)SC=CS(C)(=O)=O + C=CC=C = CS(=O)(=O)C=CSC(Cl)C1CC=CCC1	Diels-Alder reaction with 1,3-butadiene	-1.788
C=CC(Cl)SC=CS(C)(=O)=O + ClCl = C=CC(Cl)SC=CS(=O)(=O)CCl + Cl	chlorination of a saturated carbon	-1.005
C=CC(Cl)SC=CS(C)(=O)=O + BrBr = CS(=O)(=O)C=CSC(Cl)C(Br)CBr	addition of bromine to the C=C bond	-1.164
C=CC(Cl)SC=CS(C)(=O)=O + ClCl = C=CC(Cl)(Cl)SC=CS(C)(=O)=O + Cl	chlorination of a saturated carbon	-1.035
C=CC(N)SC=CC#CC + [H][H] = C=CC(N)SCCC#CC	hydrogenation of the C=C bond	-1.070
C=CC(N)SC=CC#CC + BrBr = C=CC(N)SC(Br)C(Br)C#CC	addition of bromine to the C=C bond	-0.879
C=CC(N)SC=CC#CC + C = C=CC + CC#CC=CSCN	exchange of groups with methane	0.232
C=CC(N)SC=CC#CC + ClCl = C=CC(N)SC=CC#CCCl + Cl	chlorination of a saturated carbon	-1.004
C=CC(N)SC=CC#CC + O = C=CC(N)SCC(O)C#CC	addition of water to the C=C bond	-0.186
C=CC(N)SC=CC#CC + C=CC=C = CC#CC=CSC(N)C1CC=CCC1	Diels-Alder reaction with 1,3-butadiene	-1.686
C=CC(N)SC=CC#CC + Cl = CC#CC=CSC(N)C(C)Cl	addition of hydrogen chloride to the C=C bond	-0.727
C=CC(N)SC=CC#CC + Br = CC#CC=CSC(N)CCBr	addition of hydrogen bromide to the C=C bond	-0.772
C=CC(N)SC=CC(=O)O + ClCl = C=CC(N)(Cl)SC=CC(=O)O + Cl	chlorination of a saturated carbon	-1.364
C=CC(N)SC=CC(=O)O + C = C=CSC(N)C=C + CC(=O)O	exchange of groups with methane	0.267
C=CC(N)SC=CC(=O)O + O = NC(CCO)SC=CC(=O)O	addition of water to the C=C bond	-0.447
C=CC(N)SC=CC(=O)O + C=CC=C = NC(SC=CC(=O)O)C1CC=CCC1	Diels-Alder reaction with 1,3-butadiene	-1.715
C=CC(N)SC=CC(=O)O + Cl = NC(CCCl)SC=CC(=O)O	addition of hydrogen chloride to the C=C bond	-0.628
C=CC(N)SC=CC(=O)O + Br = C=CC(N)SC(Br)CC(=O)O	addition of hydrogen bromide to the C=C bond	-0.529
C=CC(N)SC=CC(=O)O + CN = C=CC(N)SC=CC(=O)NC + O	condensation of the acid with methylamine	-0.271
C=CC(N)SC=CC(=O)O + BrBr = NC(SC=CC(=O)O)C(Br)CBr	addition of bromine to the C=C bond	-1.176
C=CC(NC(C)=O)SC=CN(C)C + C=CC=C = C=CC(NC(C)=O)SC1CC=CCC1N(C)C	Diels-Alder reaction with 1,3-butadiene	-1.342
C=CC(NC(C)=O)SC=CN(C)C + Br = C=CC(NC(C)=O)SCC(Br)N(C)C	addition of hydrogen bromide to the C=C bond	-0.656
C=CC(NC(C)=O)SC=CN(C)C + Br = C=CC(NC(C)=O)SC(Br)CN(C)C	addition of hydrogen bromide to the C=C bond	-0.436
C=CC(NC(C)=O)SC=CN(C)C + O = C=CC(NC(C)=O)SC(O)CN(C)C	addition of water to the C=C bond	-0.155
C=CC(NC(C)=O)SC=CN(C)C + C = C=CC(NC=O)SC=CN(C)C + CC	exchange of groups with methane	0.414
C=CC(NC(C)=O)SC=CN(C)C + ClCl = C=CC(NC(=O)CCl)SC=CN(C)C + Cl	chlorination of a saturated carbon	-1.205
C=CC(NC(C)=O)SC=CN(C)C + [H][H] = C=CC(NC(C)=O)SCCN(C)C	hydrogenation of the C=C bond	-1.124
C=CC(NC(C)=O)SC=CN(C)C + Cl = C=CC(NC(C)=O)SCC(Cl)N(C)C	addition of hydrogen chloride to the C=C bond	-0.570
C=CC(O)SC=CBr + ClCl = C=CC(O)(Cl)SC=CBr + Cl	chlorination of a saturated carbon	-1.329
C=CC(O)SC=CBr + Cl = C=CC(O)SC=CCl + Br	exchange of bromine for chlorine	0.060
C=CC(O)SC=CBr + Cl = CC(Cl)C(O)SC=CBr	addition of hydrogen chloride to the C=C bond	-0.745
C=CC(O)SC=CBr + O = OCCC(O)SC=CBr	addition of water to the C=C bond	-0.402
C=CC(O)SC=CBr + [H][H] = CCC(O)SC=CBr	hydrogenation of the C=C bond	-1.347
C=CC(O)SC=CBr + C = C=C + CC(O)SC=CBr	exchange of groups with methane	0.235
C=CC(O)SC=CBr + C = C=CC + OCSC=CBr	exchange of groups with methane	0.247
C=CC(O)SC=CBr + Cl = OC(CCCl)SC=CBr	addition of hydrogen chloride to the C=C bond	-0.633
C=CC(O)SC=CC(F)F + O = OCCC(O)SC=CC(F)F	addition of water to the C=C bond	-0.416
C=CC(O)SC=CC(F)F + Cl = C=CC(O)SCC(Cl)C(F)F	addition of hydrogen chloride to the C=C bond	-0.571
C=CC(O)SC=CC(F)F + Br = C=CC(O)SC(Br)CC(F)F	addition of hydrogen bromide to the C=C bond	-0.648
C=CC(O)SC=CC(F)F + O = C=CC(O)SC(O)CC(F)F	addition of water to the C=C bond	-0.582
C=CC(O)SC=CC(F)F + ClCl = C=CC(O)(Cl)SC=CC(F)F + Cl	chlorination of a saturated carbon	-1.262
C=CC(O)SC=CC(F)F + [H][H] = CCC(O)SC=CC(F)F	hydrogenation of the C=C bond	-1.371
C=CC(O)SC=CC(F)F + [H][H] = C=CC(O)SCCC(F)F	hydrogenation of the C=C bond	-1.304
C=CC(O)SC=CC(F)F + C = C=CC + OCSC=CC(F)F	exchange of groups with methane	0.231
C=CC(O)SC=CP(C)C + BrBr = C=CC(O)SC(Br)C(Br)P(C)C	addition of bromine to the C=C bond	-1.045
C=CC(O)SC=CP(C)C + BrBr = CP(C)C=CSC(O)C(Br)CBr	addition of bromine to the C=C bond	-1.185
C=CC(O)SC=CP(C)C + ClCl = C=CC(O)(Cl)SC=CP(C)C + Cl	chlorination of a saturated carbon	-1.341
C=CC(O)SC=CP(C)C + C=CC=C = CP(C)C=CSC(O)C1CC=CCC1	Diels-Alder reaction with 1,3-butadiene	-1.740
C=CC(O)SC=CP(C)C + ClCl = C=CC(O)SC=CP(C)CCl + Cl	chlorination of a saturated carbon	-1.181
C=CC(O)SC=CP(C)C = C=CC(=O)SC=CP(C)C + [H][H]	loss of hydrogen from the alcohol	0.323
C=CC(O)SC=CP(C)C + [H][H] = C=CC(O)SCCP(C)C	hydrogenation of the C=C bond	-1.186
C=CC(O)SC=CP(C)C + O = C=CC(O)SCC(O)P(C)C	addition of water to the C=C bond	-0.333
C=CC(O)SC=Cc1ccco1 + OO = C=CC(O)S(=O)C=Cc1ccco1 + O	oxidation of the sulfur atom with hydrogen peroxide	-2.201
C=CC(O)SC=Cc1ccco1 + ClCl = C=CC(O)(Cl)SC=Cc1ccco1 + Cl	chlorination of a saturated carbon	-1.293
C=CC(O)SC=Cc1ccco1 + BrBr = OC(SC=Cc1ccco1)C(Br)CBr	addition of bromine to the C=C bond	-1.216
C=CC(O)SC=Cc1ccco1 + C = C=CSC(O)C=C + Cc1ccco1	exchange of groups with methane	0.345
C=CC(O)SC=Cc1ccco1 + [H][H] = C=CC(O)SCCc1ccco1	hydrogenation of the C=C bond	-1.122
C=CC(O)SC=Cc1ccco1 + C=CC=C = C=CC(O)SC1CC=CCC1c1ccco1	Diels-Alder reaction with 1,3-butadiene	-1.597
C=CC(O)SC=Cc1ccco1 + [H][H] = CCC(O)SC=Cc1ccco1	hydrogenation of the C=C bond	-1.311
C=CC(O)SC=Cc1ccco1 = C=CC(=O)SC=Cc1ccco1 + [H][H]	loss of hydrogen from the alcohol	0.320
C=CC(OC(C)=O)SC=CCCO + Cl = C=CC(OC(C)=O)SCC(Cl)CCO	addition of hydrogen chloride to the C=C bond	-0.625
C=CC(OC(C)=O)SC=CCCO + ClCl = C=CC(OC(C)=O)SC=CCC(O)Cl + Cl	chlorination of a saturated carbon	-1.452
C=CC(OC(C)=O)SC=CCCO + BrBr = C=CC(OC(C)=O)SC(Br)C(Br)CCO	addition of bromine to the C=C bond	-1.056
C=CC(OC(C)=O)SC=CCCO + C = C=CC(OC(C)=O)SC=CCC + CO	exchange of groups with methane	0.288
C=CC(OC(C)=O)SC=CCCO + C=CC=C = C=CC(OC(C)=O)SC1CC=CCC1CCO	Diels-Alder reaction with 1,3-butadiene	-1.618
C=CC(OC(C)=O)SC=CCCO + O = CC(=O)OC(CCO)SC=CCCO	addition of water to the C=C bond	-0.439
C=CC(OC(C)=O)SC=CCCO = C=CC(OC(C)=O)SC=CCC=O + [H][H]	loss of hydrogen from the alcohol	0.809
C=CC(OC(C)=O)SC=CCCO + C = C=CSC(C=C)OC(C)=O + CCCO	exchange of groups with methane	0.276
C=CC(OC(C)=O)SC=CS(C)=O + Cl = C=CC(OC(C)=O)SC(Cl)CS(C)=O	addition of hydrogen chloride to the C=C bond	-0.482
C=CC(OC(C)=O)SC=CS(C)=O + C=CC=C = C=CC(OC(C)=O)SC1CC=CCC1S(C)=O	Diels-Alder reaction with 1,3-butadiene	-1.686
C=CC(OC(C)=O)SC=CS(C)=O + BrBr = CC(=O)OC(SC=CS(C)=O)C(Br)CBr	addition of bromine to the C=C bond	-1.151
C=CC(OC(C)=O)SC=CS(C)=O + Br = CC(=O)OC(SC=CS(C)=O)C(C)Br	addition of hydrogen bromide to the C=C bond	-0.800
C=CC(OC(C)=O)SC=CS(C)=O + O = C=CC(OC(C)=O)SC(O)CS(C)=O	addition of water to the C=C bond	-0.529
C=CC(OC(C)=O)SC=CS(C)=O + ClCl = C=CC(OC(C)=O)SC=CS(=O)CCl + Cl	chlorination of a saturated carbon	-1.017
C=CC(OC(C)=O)SC=CS(C)=O + C = C=CC + CC(=O)OCSC=CS(C)=O	exchange of groups with methane	0.271
C=CC(OC(C)=O)SC=CS(C)=O + [H][H] = C=CC(OC(C)=O)SCCS(C)=O	hydrogenation of the C=C bond	-1.199
C=CC(OC)SC=CC(F)(F)F + C=CC=C = C=CC(OC)SC1CC=CCC1C(F)(F)F	Diels-Alder reaction with 1,3-butadiene	-1.659
C=CC(OC)SC=CC(F)(F)F + Br = C=CC(OC)SC(Br)CC(F)(F)F	addition of hydrogen bromide to the C=C bond	-0.581
C=CC(OC)SC=CC(F)(F)F + Cl = C=CC(OC)SCC(Cl)C(F)(F)F	addition of hydrogen chloride to the C=C bond	-0.486
C=CC(OC)SC=CC(F)(F)F + BrBr = C=CC(OC)SC(Br)C(Br)C(F)(F)F	addition of bromine to the C=C bond	-0.808
C=CC(OC)SC=CC(F)(F)F + C = C=C + COC(C)SC=CC(F)(F)F	exchange of groups with methane	0.178
C=CC(OC)SC=CC(F)(F)F + ClCl = C=CC(Cl)(OC)SC=CC(F)(F)F + Cl	chlorination of a saturated carbon	-1.239
C=CC(OC)SC=CC(F)(F)F + [H][H] = C=CC(OC)SCCC(F)(F)F	hydrogenation of the C=C bond	-1.244
C=CC(OC)SC=CC(F)(F)F + Cl = COC(SC=CC(F)(F)F)C(C)Cl	addition of hydrogen chloride to the C=C bond	-0.679
C=CC(OC)SC=CCF + ClCl = C=CC(Cl)(OC)SC=CCF + Cl	chlorination of a saturated carbon	-1.306
C=CC(OC)SC=CCF + C=CC=C = COC(SC=CCF)C1CC=CCC1	Diels-Alder reaction with 1,3-butadiene	-1.685
C=CC(OC)SC=CCF + Br = COC(SC=CCF)C(C)Br	addition of hydrogen bromide to the C=C bond	-0.773
C=CC(OC)SC=CCF + C=CC=C = C=CC(OC)SC1CC=CCC1CF	Diels-Alder reaction with 1,3-butadiene	-1.728
C=CC(OC)SC=CCF + BrBr = C=CC(OC)SC(Br)C(Br)CF	addition of bromine to the C=C bond	-1.085
C=CC(OC)SC=CCF + O = COC(SC=CCF)C(C)O	addition of water to the C=C bond	-0.598
C=CC(OC)SC=CCF + O = C=CC(OC)SCC(O)CF	addition of water to the C=C bond	-0.525
C=CC(OC)SC=CCF + BrBr = COC(SC=CCF)C(Br)CBr	addition of bromine to the C=C bond	-1.179